Calculated conformers (isolated molecules, atoms numbered as in the SMILES, hydrogens last, ±0.1 kcal/mol):

**Cc1ccc(/C=C\C=C/Oc2ccccc2)cc1**

{"conformer": "1", "shape": "C4-C5-C6-C7 -141°; C6-C7-C8-C9 -175°; C8-C9-O10-C11 -150°; C9-O10-C11-C12 -154°", "relative_energy_kcal_per_mol": 0.00}
{"conformer": "2", "shape": "C4-C5-C6-C7 -38°; C6-C7-C8-C9 174°; C8-C9-O10-C11 -156°; C9-O10-C11-C12 30°", "relative_energy_kcal_per_mol": 0.13}
{"conformer": "3", "shape": "C4-C5-C6-C7 -144°; C6-C7-C8-C9 -174°; C8-C9-O10-C11 151°; C9-O10-C11-C12 -27°", "relative_energy_kcal_per_mol": 0.14}
{"conformer": "4", "shape": "C4-C5-C6-C7 143°; C6-C7-C8-C9 176°; C8-C9-O10-C11 -159°; C9-O10-C11-C12 -152°", "relative_energy_kcal_per_mol": 0.16}
{"conformer": "5", "shape": "C4-C5-C6-C7 143°; C6-C7-C8-C9 179°; C8-C9-O10-C11 -159°; C9-O10-C11-C12 -152°", "relative_energy_kcal_per_mol": 0.18}

**Cc1ccc(/C=C\C=C/c2ccc(C)cc2)cc1**

{"conformer": "1", "shape": "C4-C5-C6-C7 34°; C6-C7-C8-C9 -167°; C8-C9-C10-C11 -148°", "relative_energy_kcal_per_mol": 0.00}
{"conformer": "2", "shape": "C4-C5-C6-C7 -149°; C6-C7-C8-C9 -167°; C8-C9-C10-C11 -149°", "relative_energy_kcal_per_mol": 0.02}
{"conformer": "3", "shape": "C4-C5-C6-C7 -148°; C6-C7-C8-C9 -167°; C8-C9-C10-C11 -148°", "relative_energy_kcal_per_mol": 0.02}
{"conformer": "4", "shape": "C4-C5-C6-C7 -36°; C6-C7-C8-C9 169°; C8-C9-C10-C11 -35°", "relative_energy_kcal_per_mol": 0.03}
{"conformer": "5", "shape": "C4-C5-C6-C7 133°; C6-C7-C8-C9 -49°; C8-C9-C10-C11 133°", "relative_energy_kcal_per_mol": 2.89}

**Cl/C=C\C=C/C1CC1**

{"conformer": "1", "shape": "C2-C3-C4-C5 -179°; C4-C5-C6-C7 -76°", "relative_energy_kcal_per_mol": 0.00}
{"conformer": "2", "shape": "C2-C3-C4-C5 -180°; C4-C5-C6-C7 36°", "relative_energy_kcal_per_mol": 1.30}
{"conformer": "3", "shape": "C2-C3-C4-C5 55°; C4-C5-C6-C7 153°", "relative_energy_kcal_per_mol": 1.36}

**Cl/C=C\C=C\C1CC1**

{"conformer": "1", "shape": "C2-C3-C4-C5 -180°; C4-C5-C6-C7 -86°", "relative_energy_kcal_per_mol": 0.00}
{"conformer": "2", "shape": "C2-C3-C4-C5 6°; C4-C5-C6-C7 -91°", "relative_energy_kcal_per_mol": 3.98}
{"conformer": "3", "shape": "C2-C3-C4-C5 -18°; C4-C5-C6-C7 17°", "relative_energy_kcal_per_mol": 4.00}
{"conformer": "4", "shape": "C2-C3-C4-C5 -22°; C4-C5-C6-C7 -76°", "relative_energy_kcal_per_mol": 5.89}

**Cl/C=C/C=C/Cc1ccccc1**

{"conformer": "1", "shape": "C2-C3-C4-C5 -180°; C4-C5-C6-C7 1°; C5-C6-C7-C8 88°", "relative_energy_kcal_per_mol": 0.00}
{"conformer": "2", "shape": "C2-C3-C4-C5 179°; C4-C5-C6-C7 -121°; C5-C6-C7-C8 -100°", "relative_energy_kcal_per_mol": 0.42}
{"conformer": "3", "shape": "C2-C3-C4-C5 -38°; C4-C5-C6-C7 0°; C5-C6-C7-C8 -89°", "relative_energy_kcal_per_mol": 3.05}
{"conformer": "4", "shape": "C2-C3-C4-C5 -38°; C4-C5-C6-C7 -117°; C5-C6-C7-C8 -103°", "relative_energy_kcal_per_mol": 3.12}
{"conformer": "5", "shape": "C2-C3-C4-C5 -38°; C4-C5-C6-C7 119°; C5-C6-C7-C8 -78°", "relative_energy_kcal_per_mol": 3.38}

**Cl/C=C/C=C\Cc1ccccc1**

{"conformer": "1", "shape": "C2-C3-C4-C5 179°; C4-C5-C6-C7 114°; C5-C6-C7-C8 119°", "relative_energy_kcal_per_mol": 0.00}
{"conformer": "2", "shape": "C2-C3-C4-C5 178°; C4-C5-C6-C7 -115°; C5-C6-C7-C8 -104°", "relative_energy_kcal_per_mol": 0.11}